## Geometry and vibrations (calculated, gas phase, Å, at the energy minimum)

### CC(=O)C[C@H](O)[C@@H](O)Cc1ccc([N+](=O)[O-])cc1, C12H15NO5

Frequencies (harmonic, cm-1): 17, 30, 38, 49, 56, 78, 94, 110, 121, 144, 203, 221, 298, 315, 336, 340, 358, 410, 418, 429, 462, 469, 487, 529, 536, 565, 572, 637, 642, 663, 709, 766, 820, 824, 848, 856, 865, 875, 897, 964, 981, 982, 995, 1027, 1036, 1069, 1097, 1117, 1129, 1134, 1146, 1184, 1198, 1198, 1234, 1244, 1258, 1307, 1334, 1337, 1340, 1351, 1381, 1386, 1394, 1406, 1431, 1444, 1450, 1460, 1473, 1483, 1487, 1536, 1583, 1651, 1656, 1763, 2977, 3014, 3032, 3046, 3050, 3081, 3105, 3117, 3168, 3178, 3204, 3234, 3235, 3771, 3790
Zero-point energy: 692 kJ/mol
Entropy at 298.15 K (vibrations below 60 cm^-1 counted as 60): 573.6 J/(mol K)
Rotational constants (GHz): 1.299, 0.136, 0.129

33
C12H15NO5
H 1.28 -0.43 0.17
C 0.47 3.07 -2.12
H -1.69 -0.56 -0.48
H 1.03 -0.70 2.64
C 0.11 -1.93 1.13
H 0.95 4.01 -1.92
C -0.79 0.65 -2.70
C 0.35 -0.98 -0.03
O 0.49 -1.73 -1.22
O 1.02 4.70 -4.21
H -0.70 -0.48 2.54
C -0.78 0.01 -0.26
C 0.14 2.72 -3.42
H -1.30 -1.10 5.02
O -0.08 -3.39 3.48
C 0.15 2.18 -1.10
H -0.85 -2.44 0.97
O 1.17 -2.87 1.07
H -0.96 0.57 0.66
H 0.97 -3.54 1.74
H -0.25 -2.33 5.76
H 0.42 -0.79 5.18
C -0.48 1.52 -3.73
H -0.71 1.29 -4.76
H -1.26 -0.30 -2.91
C 0.09 -1.23 2.48
C -0.10 -2.19 3.64
H 1.05 -2.48 -1.00
N 0.47 3.65 -4.50
C -0.48 0.97 -1.37
C -0.31 -1.57 4.99
H 0.39 2.44 -0.08
O 0.17 3.32 -5.64

### CC(=O)C[C@H](O)[C@H](O)Cc1cccs1, C10H14O3S

Frequencies (harmonic, cm-1): 33, 38, 53, 58, 86, 103, 117, 133, 228, 244, 273, 305, 330, 375, 406, 457, 465, 482, 515, 553, 569, 581, 611, 651, 707, 716, 762, 823, 843, 859, 869, 889, 916, 961, 985, 1018, 1059, 1066, 1088, 1101, 1114, 1152, 1165, 1198, 1209, 1230, 1250, 1288, 1301, 1320, 1347, 1380, 1395, 1396, 1400, 1417, 1443, 1473, 1479, 1484, 1486, 1490, 1575, 1758, 2990, 3008, 3031, 3046, 3053, 3096, 3117, 3120, 3165, 3204, 3223, 3255, 3771, 3786
Zero-point energy: 598 kJ/mol
Entropy at 298.15 K (vibrations below 60 cm^-1 counted as 60): 516.9 J/(mol K)
Rotational constants (GHz): 1.866, 0.233, 0.224

28
C10H14O3S
C 0.37 1.16 1.22
H 1.51 -1.92 -5.15
H 0.80 -2.03 -1.44
C 0.85 0.08 -1.00
C -1.66 1.73 2.71
H -3.14 1.79 4.36
H 0.57 1.02 -1.49
C -2.21 1.39 3.98
H 0.33 -0.95 0.80
C -1.43 0.52 4.67
H 2.70 0.18 -1.47
H -0.55 -1.13 -2.12
H 0.14 2.09 0.69
H 1.43 1.15 1.45
O -1.31 -0.04 -0.07
C 0.06 -0.02 0.30
H -2.11 2.42 2.01
C 0.52 -1.08 -1.93
H -0.18 -1.67 -4.66
C 1.26 -1.01 -3.24
H 0.75 -2.97 -3.93
O 2.18 -0.22 -3.42
H -1.83 0.07 0.74
H -1.60 0.10 5.65
O 2.22 0.08 -0.64
C -0.46 1.11 2.47
C 0.82 -1.95 -4.32
S -0.02 0.10 3.79

### CC(=O)C[C@H](O)[C@H](O)NC(C)=O, C7H13NO4

Frequencies (harmonic, cm-1): 41, 53, 65, 89, 110, 125, 132, 154, 197, 232, 288, 313, 372, 416, 436, 460, 472, 546, 571, 601, 611, 656, 678, 743, 842, 869, 904, 968, 985, 1021, 1027, 1065, 1078, 1110, 1140, 1168, 1199, 1205, 1267, 1285, 1302, 1357, 1395, 1400, 1408, 1414, 1426, 1453, 1461, 1473, 1483, 1486, 1499, 1578, 1717, 1756, 3039, 3045, 3047, 3060, 3085, 3094, 3117, 3144, 3152, 3168, 3534, 3711, 3786
Zero-point energy: 545 kJ/mol
Entropy at 298.15 K (vibrations below 60 cm^-1 counted as 60): 488.9 J/(mol K)
Rotational constants (GHz): 1.187, 0.657, 0.470

25
C7H13NO4
C -2.19 0.77 -2.59
H 1.40 -1.17 0.33
C -0.04 -0.26 1.66
H 3.80 1.13 1.09
C -1.16 -0.70 0.72
C -2.12 -0.17 -1.41
H 3.54 1.88 -0.50
H -1.45 1.56 -2.54
O -0.89 -2.04 0.39
H -1.63 -2.31 -0.17
H -3.19 1.22 -2.62
O 1.07 1.76 -0.08
H -2.11 -0.65 1.26
H -0.61 0.93 -0.52
C 1.35 -0.33 1.04
O -0.10 -1.07 2.82
H 3.70 0.11 -0.34
H -2.06 0.20 -3.50
H 2.06 -0.56 1.83
H -0.22 -1.97 2.51
N -1.23 0.14 -0.45
C 1.83 0.90 0.32
O -2.84 -1.16 -1.33
C 3.31 1.02 0.12
H -0.24 0.77 1.99

### CC(=O)C[C@H](O)[C@H](O)Oc1ccccc1, C11H14O4

Frequencies (harmonic, cm-1): 40, 52, 69, 90, 97, 141, 177, 199, 228, 247, 290, 337, 344, 394, 420, 486, 501, 517, 524, 545, 608, 628, 660, 683, 704, 728, 766, 796, 837, 870, 887, 898, 908, 980, 994, 998, 1013, 1022, 1034, 1049, 1099, 1109, 1117, 1145, 1171, 1198, 1205, 1253, 1265, 1283, 1315, 1325, 1360, 1379, 1388, 1397, 1409, 1461, 1470, 1474, 1484, 1486, 1494, 1533, 1639, 1651, 1758, 3040, 3048, 3053, 3070, 3103, 3112, 3163, 3184, 3191, 3202, 3212, 3228, 3646, 3732
Zero-point energy: 626 kJ/mol
Entropy at 298.15 K (vibrations below 60 cm^-1 counted as 60): 497.0 J/(mol K)
Rotational constants (GHz): 1.005, 0.420, 0.328

29
C11H14O4
C -0.34 1.61 3.02
H 1.17 2.41 4.32
O 1.82 -2.06 -0.11
H 1.83 -0.22 -0.93
C 0.45 0.22 1.22
H 3.03 1.30 3.11
C 2.01 1.18 2.77
C 1.12 -1.02 -0.71
C 0.45 -1.52 -1.99
C -0.60 0.82 1.90
H -3.20 1.07 -0.99
O 0.09 -0.52 0.12
H 0.00 0.47 -2.68
C -1.79 -0.32 -1.79
O -2.44 -1.29 -1.45
H 1.25 -1.70 -2.70
H -2.34 1.63 -2.44
H -1.09 -2.58 -1.50
H -1.61 0.66 1.56
H 2.58 -0.13 1.17
C 1.76 0.38 1.66
C -2.25 1.08 -1.51
C -0.51 -0.49 -2.58
O -0.17 -2.77 -1.75
H 1.27 -2.84 -0.23
C 0.97 1.80 3.45
H -1.16 2.07 3.54
H -1.50 1.58 -0.90
H -0.80 -0.82 -3.58

### CC(=O)C[C@H](O)[C@H](O)[Si](C)(C)C, C8H18O3Si

Frequencies (harmonic, cm-1): 32, 42, 71, 89, 102, 110, 130, 144, 157, 163, 171, 196, 206, 217, 238, 272, 321, 331, 388, 436, 468, 490, 602, 613, 618, 642, 680, 702, 707, 728, 765, 784, 834, 862, 866, 870, 880, 924, 981, 992, 1081, 1095, 1113, 1190, 1205, 1236, 1258, 1287, 1289, 1296, 1320, 1361, 1387, 1402, 1403, 1434, 1451, 1459, 1461, 1462, 1470, 1471, 1473, 1479, 1486, 1758, 2964, 3007, 3024, 3029, 3031, 3037, 3046, 3082, 3106, 3108, 3111, 3113, 3117, 3117, 3123, 3167, 3749, 3779
Zero-point energy: 663 kJ/mol
Entropy at 298.15 K (vibrations below 60 cm^-1 counted as 60): 546.1 J/(mol K)
Rotational constants (GHz): 1.255, 0.453, 0.406

30
C8H18O3Si
C 1.45 0.22 -0.09
Si -1.19 0.99 0.97
C -1.68 1.93 2.50
C 1.15 -2.52 -2.86
H -2.74 2.17 2.50
H 1.13 1.49 1.55
O 0.76 -0.46 2.12
H 3.29 -0.25 -0.42
C 0.91 -1.01 -0.80
H 0.30 -2.10 -3.40
H -1.18 1.53 -1.47
H 0.76 -3.35 -2.26
H 1.70 -0.64 2.23
H -2.08 -1.09 -0.10
H 1.89 -2.88 -3.56
O 2.86 -1.02 -2.19
H 0.84 -1.84 -0.09
H -1.94 -1.25 1.65
H -3.27 -0.33 0.95
H 1.43 1.07 -0.78
H -1.12 2.86 2.60
C -1.42 2.07 -0.55
C 0.65 0.58 1.15
C 1.75 -1.47 -1.97
H -1.48 1.33 3.39
H -2.46 2.40 -0.63
H -0.79 2.96 -0.50
H -0.10 -0.84 -1.17
C -2.21 -0.57 0.85
O 2.78 0.00 0.36

### CC(=O)C[C@H](O)[C@H](O)c1ccncc1, C10H13NO3

Frequencies (harmonic, cm-1): 36, 44, 53, 88, 105, 114, 166, 222, 235, 278, 321, 358, 385, 410, 439, 472, 482, 536, 601, 613, 635, 675, 686, 758, 815, 841, 854, 888, 898, 914, 984, 985, 998, 1008, 1008, 1090, 1098, 1109, 1123, 1132, 1198, 1224, 1228, 1240, 1245, 1267, 1281, 1335, 1360, 1370, 1396, 1404, 1435, 1442, 1447, 1458, 1473, 1486, 1533, 1611, 1652, 1758, 3010, 3022, 3039, 3047, 3086, 3117, 3166, 3170, 3174, 3188, 3224, 3748, 3796
Zero-point energy: 581 kJ/mol
Entropy at 298.15 K (vibrations below 60 cm^-1 counted as 60): 488.3 J/(mol K)
Rotational constants (GHz): 1.092, 0.416, 0.362

27
C10H13NO3
H 0.05 -1.69 0.85
H -0.79 -0.15 0.78
H -3.62 -2.49 1.46
O 0.11 -2.11 -1.82
H 1.57 -0.06 -2.16
H -0.78 -0.24 -1.71
C -0.66 -1.10 0.26
O 2.21 -1.06 -0.48
C 1.28 -0.22 -1.12
H 0.00 4.24 -0.72
H -0.75 -2.55 -1.82
H 2.15 2.71 2.42
C 1.83 1.30 0.83
H -2.09 -2.25 2.35
H 2.37 0.50 1.31
C -1.98 -1.84 0.25
O -2.41 -2.38 -0.75
H 2.10 -1.93 -0.88
C 0.52 3.39 -0.29
H -3.02 -0.86 1.84
C 0.58 2.19 -0.99
N 1.06 3.58 0.91
C -0.10 -0.88 -1.14
H 0.13 2.11 -1.97
C 1.25 1.11 -0.41
C -2.73 -1.87 1.55
C 1.71 2.54 1.45